**Computed electron affinities of radicals (gas phase, 298.15 K, ±0.02 eV)**

| radical | anion | electron affinity (eV) |
| --- | --- | --- |
| [N-]=[N+]=NC[CH]C(=O)O | [N-]=[N+]=NC[CH-]C(=O)O | 2.294 |
| [N-]=[N+]=NCCC([O])=O | [N-]=[N+]=NCCC(=O)[O-] | 3.747 |